Molecules relaxed and distorted: calculated positions (Å); atoms in the order of the SMILES, hydrogens last

**O/C=C(/O)COC(F)(F)F**

Relaxed:
{"atoms": ["O", "C", "C", "O", "C", "O", "C", "F", "F", "F", "H", "H", "H", "H", "H"],
 "positions": [[0.802, 2.229, -1.439], [1.416, 1.706, -0.329], [1.05, 0.523, 0.16], [1.781, -0.041, 1.176], [-0.057, -0.295, -0.397], [-0.888, -0.661, 0.735], [-1.8, -1.608, 0.482], [-1.244, -2.776, 0.139], [-2.517, -1.797, 1.574], [-2.623, -1.269, -0.514], [0.983, 3.167, -1.476], [2.249, 2.248, 0.096], [1.166, -0.492, 1.761], [-0.641, 0.275, -1.114], [0.325, -1.207, -0.853]]}

5.226 eV higher:
{"atoms": ["O", "C", "C", "O", "C", "O", "C", "F", "F", "F", "H", "H", "H", "H", "H"],
 "positions": [[0.907, 2.376, -1.411], [1.46, 1.746, -0.312], [0.934, 0.344, 0.188], [1.718, -0.116, 1.325], [-0.033, -0.211, -0.454], [-0.911, -0.545, 0.702], [-1.845, -1.659, 0.453], [-1.218, -2.772, 0.253], [-2.49, -1.841, 1.659], [-2.695, -1.396, -0.323], [1.118, 3.217, -1.626], [2.306, 2.191, 0.152], [1.198, -0.515, 1.774], [-0.62, 0.278, -1.023], [0.311, -1.237, -0.865]]}

**COC/C=C(/c1ccc(Cl)cc1)C1CC1**

9.952 eV higher:
{"atoms": ["C", "O", "C", "C", "C", "C", "C", "C", "C", "Cl", "C", "C", "C", "C", "C", "H", "H", "H", "H", "H", "H", "H", "H", "H", "H", "H", "H", "H", "H", "H"],
 "positions": [[-0.448, 2.189, -3.87], [0.021, 1.768, -2.575], [-0.977, 1.701, -1.616], [-0.132, 1.298, -0.347], [-0.286, 0.186, 0.236], [0.374, -0.234, 1.77], [-0.151, -1.226, 2.329], [0.633, -1.462, 3.554], [1.606, -0.793, 3.87], [2.525, -1.161, 5.38], [2.125, 0.051, 2.977], [1.491, 0.508, 1.721], [-1.023, -0.972, -0.386], [-0.95, -1.433, -1.603], [-0.411, -2.38, -0.479], [0.161, 2.428, -4.78], [-1.62, 1.635, -4.19], [-0.928, 3.293, -3.773], [-1.388, 2.743, -1.397], [-1.763, 1.023, -1.896], [0.534, 2.162, 0.035], [-1.058, -1.738, 2.168], [-0.07, -2.074, 4.272], [3.39, 0.476, 3.186], [2.138, 1.299, 1.145], [-2.052, -1.169, -0.049], [-1.814, -1.779, -2.319], [-0.233, -0.784, -2.39], [-0.763, -3.283, -0.495], [0.532, -2.471, -0.657]]}

Relaxed:
{"atoms": ["C", "O", "C", "C", "C", "C", "C", "C", "C", "Cl", "C", "C", "C", "C", "C", "H", "H", "H", "H", "H", "H", "H", "H", "H", "H", "H", "H", "H", "H", "H"],
 "positions": [[-0.557, 2.293, -3.818], [0.034, 1.803, -2.636], [-0.921, 1.713, -1.591], [-0.222, 1.295, -0.34], [-0.294, 0.079, 0.221], [0.429, -0.211, 1.483], [-0.09, -1.128, 2.4], [0.555, -1.393, 3.601], [1.748, -0.744, 3.886], [2.568, -1.074, 5.376], [2.303, 0.153, 2.984], [1.643, 0.41, 1.791], [-1.107, -1.035, -0.358], [-0.922, -1.441, -1.794], [-0.417, -2.329, -0.695], [0.215, 2.321, -4.581], [-1.371, 1.642, -4.152], [-0.956, 3.302, -3.67], [-1.386, 2.695, -1.442], [-1.709, 1.007, -1.863], [0.382, 2.059, 0.134], [-1.015, -1.641, 2.179], [0.143, -2.096, 4.309], [3.245, 0.63, 3.21], [2.093, 1.088, 1.077], [-2.112, -1.131, 0.035], [-1.796, -1.76, -2.344], [-0.193, -0.889, -2.368], [-0.94, -3.252, -0.497], [0.651, -2.364, -0.536]]}

**O=[N+]([O-])c1ccc(/C=C\C=N\[C@@H]2CO2)cc1**

Relaxed:
{"atoms": ["O", "N", "O", "C", "C", "C", "C", "C", "C", "C", "N", "C", "C", "O", "C", "C", "H", "H", "H", "H", "H", "H", "H", "H", "H", "H"],
 "positions": [[-1.495, 4.249, -1.782], [-0.635, 3.68, -2.438], [0.006, 4.192, -3.343], [-0.351, 2.276, -2.115], [0.586, 1.592, -2.873], [0.84, 0.265, -2.566], [0.187, -0.37, -1.503], [0.497, -1.778, -1.219], [0.614, -2.358, -0.011], [0.552, -1.672, 1.271], [0.58, -2.354, 2.352], [0.534, -1.637, 3.575], [-0.73, -1.135, 4.101], [0.261, -0.238, 3.572], [-0.769, 0.35, -0.776], [-1.041, 1.676, -1.075], [1.093, 2.096, -3.681], [1.565, -0.288, -3.148], [0.666, -2.399, -2.091], [0.819, -3.419, 0.046], [0.513, -0.584, 1.295], [1.308, -1.941, 4.269], [-0.887, -1.066, 5.169], [-1.615, -1.245, 3.485], [-1.324, -0.14, 0.011], [-1.777, 2.241, -0.526]]}

0.345 eV higher:
{"atoms": ["O", "N", "O", "C", "C", "C", "C", "C", "C", "C", "N", "C", "C", "O", "C", "C", "H", "H", "H", "H", "H", "H", "H", "H", "H", "H"],
 "positions": [[-1.484, 4.231, -1.769], [-0.614, 3.689, -2.42], [0.023, 4.151, -3.361], [-0.378, 2.274, -2.111], [0.61, 1.597, -2.856], [0.836, 0.264, -2.591], [0.185, -0.379, -1.498], [0.479, -1.793, -1.243], [0.641, -2.357, -0.01], [0.542, -1.658, 1.266], [0.607, -2.337, 2.346], [0.515, -1.66, 3.547], [-0.716, -1.128, 4.094], [0.268, -0.238, 3.553], [-0.768, 0.374, -0.769], [-1.004, 1.701, -1.03], [1.093, 2.084, -3.739], [1.551, -0.297, -3.096], [0.663, -2.421, -2.108], [0.827, -3.411, 0.019], [0.539, -0.585, 1.299], [1.324, -1.942, 4.29], [-0.876, -1.076, 5.164], [-1.592, -1.232, 3.466], [-1.309, -0.15, -0.027], [-1.765, 2.255, -0.517]]}

**COC(=O)C(O)(O)CS**

5.051 eV higher:
{"atoms": ["C", "O", "C", "O", "C", "O", "O", "C", "S", "H", "H", "H", "H", "H", "H", "H", "H"],
 "positions": [[1.319, 1.05, -2.128], [0.654, 0.852, -1.016], [0.279, -0.456, -0.666], [0.549, -1.421, -1.419], [-0.756, -0.523, 0.527], [-1.821, -0.15, 0.114], [-0.623, -1.71, 1.102], [-0.171, 0.276, 1.534], [-1.305, 0.451, 2.867], [1.617, 1.905, -2.407], [2.361, 0.125, -2.08], [0.924, 0.748, -3.066], [-2.392, 0.125, 0.686], [-0.575, -2.304, 0.218], [0.827, 0.042, 1.934], [0.039, 1.472, 1.312], [-1.097, -0.828, 3.282]]}

Relaxed:
{"atoms": ["C", "O", "C", "O", "C", "O", "O", "C", "S", "H", "H", "H", "H", "H", "H", "H", "H"],
 "positions": [[1.427, 0.938, -2.297], [0.673, 0.832, -1.079], [0.259, -0.396, -0.795], [0.503, -1.376, -1.451], [-0.614, -0.454, 0.465], [-1.87, -0.027, 0.02], [-0.629, -1.766, 0.93], [-0.083, 0.423, 1.592], [-1.224, 0.467, 2.994], [1.676, 1.988, -2.392], [2.325, 0.33, -2.234], [0.823, 0.605, -3.136], [-2.409, 0.096, 0.813], [-0.591, -2.338, 0.154], [0.895, 0.071, 1.911], [-0.001, 1.448, 1.241], [-1.159, -0.842, 3.267]]}